# Conformers, computed (isolated molecules, atoms numbered as in the SMILES, hydrogens last, from a machine-learned potential, ±0.1 kcal/mol)

## O=C[C@@]1(C[C@@H]2CC[C@H]2Cl)CCNc2[nH]cnc2C1

conformer	shape	relative energy (kcal/mol)
1	O1-C2-C3-C4 -106°; C2-C3-C4-C5 66°; C3-C4-C5-C6 -72°	0.00
2	O1-C2-C3-C4 -53°; C2-C3-C4-C5 -68°; C3-C4-C5-C6 173°	0.41
3	O1-C2-C3-C4 106°; C2-C3-C4-C5 -66°; C3-C4-C5-C6 -83°	2.27
4	O1-C2-C3-C4 -100°; C2-C3-C4-C5 71°; C3-C4-C5-C6 -170°	2.80
5	O1-C2-C3-C4 -103°; C2-C3-C4-C5 56°; C3-C4-C5-C6 -87°	3.40

## O=C[C@@]1(C[C@H]2CC[C@H]2Cl)CCNc2[nH]cnc2C1

conformer	shape	relative energy (kcal/mol)
1	O1-C2-C3-C4 -107°; C2-C3-C4-C5 -170°; C3-C4-C5-C6 169°	0.00
2	O1-C2-C3-C4 -96°; C2-C3-C4-C5 55°; C3-C4-C5-C6 173°	1.24
3	O1-C2-C3-C4 -100°; C2-C3-C4-C5 69°; C3-C4-C5-C6 88°	2.02
4	O1-C2-C3-C4 -97°; C2-C3-C4-C5 -176°; C3-C4-C5-C6 170°	2.52
5	O1-C2-C3-C4 -97°; C2-C3-C4-C5 -172°; C3-C4-C5-C6 84°	2.86